Electron affinities of radicals, computed (gas phase, 298.15 K, machine-learned potential, ±0.4 kcal/mol):

radical        anion           electron affinity (kcal/mol)
FCC1([S])CCC1  FCC1([S-])CCC1  56.4